Bonds broken and formed, computed (isolated molecules, 298.15 K, bond dissociation enthalpies in kJ/mol, ±2 kJ/mol):

NCC(=O)C=CO + CCl -> CCN + O=C(Cl)C=CO: ΔH -14.2 kJ/mol
  broken: C-C in NCC(=O)C=CO 340.9, C-Cl in CCl 349.7
  formed: C-C in CCN 345.1, C-Cl in O=C(Cl)C=CO 359.7

NCCC(=O)C=CO + OO -> NCCO + O=C(O)C=CO: ΔH -289.0 kJ/mol
  broken: C-C in NCCC(=O)C=CO 375.5, O-O in OO 209.5
  formed: C-O in NCCO 404.8, C-O in O=C(O)C=CO 469.2